Computed isomers (isolated molecules, 298.15 K)

**C7H10F3N (±0.9 kJ/mol)**

isomer: ΔH relative to the lowest isomer listed (kJ/mol)
C=C/C=C\N(C)CC(F)(F)F: 18.3
C=C/C=C/N(C)CC(F)(F)F: 0.0

**C3H5ClFN (±0.7 kJ/mol)**

C/N=C(/Cl)CF: 24.2
C/N=C(\Cl)CF: 0.0

**C5H10B2O4 (±0.9 kJ/mol)**

OB(O)/C=C(\B(O)O)C1CC1: 0.0
OB(O)/C=C(/B(O)O)C1CC1: 9.3

**C5H8ClF3O2 (±2 kJ/mol)**

OCCC[C@@H](Cl)OC(F)(F)F: 11.4
COC(Cl)(CC(F)(F)F)OC: 51.3
OC[C@@H](CCl)COC(F)(F)F: 11.3
OC[C@@H](Cl)CCOC(F)(F)F: 0.0

**C20H33NO2 (±4 kJ/mol)**

CN(C#CC1CCCCCC1)[C@@]12CCOCCC[C@@H]1CCCO2: 165.9
C(=N/[C@@H]1COCC[C@H]2CCCO[C@@H]21)/[C@H]1CCC[C@@H]2CCCC[C@@H]21: 0.0

**C4H8N2O2S (±0.8 kJ/mol)**

C[S@@](=O)/C=N\CC(N)=O: 5.4
C[S@@](=O)/C=N/CC(N)=O: 0.0

**C4H8N2OS2 (±0.8 kJ/mol)**

C[S@@](=O)[C@@](N)(C#N)CS: 0.0
C[S@@](=O)[C@](N)(C#N)CS: 5.0

**C10H19NO (±2 kJ/mol)**

CN(/C=C/C(C)(C)C)C[C@@H]1CO1: 189.5
CN(C)CC(=O)/C=C/C(C)(C)C: 84.8
CN(C)[C@@H](C=O)/C=C/C(C)(C)C: 113.3
C=C[C@@H](CO)N/C=C/C(C)(C)C: 117.8
C=C[C@@H](OC/C=C/CN)C(C)C: 159.6
CC(C)C[C@@](O)(C#N)C(C)(C)C: 0.0
C=C[C@@H](OC/C=C/CC)N(C)C: 195.8
C=C[C@@H](CC)OC/C=C/N(C)C: 183.6